# Calculated enthalpies of isomers (isolated molecules, 298.15 K)

## C15H18BrN5O (±1.3 kJ/mol)

{"isomer": "CN(c1cnc[nH]1)[C@@H]1CCCc2c(ncc(Br)c2/C=N/O)C1", "delta_h_relative_to_the_lowest_isomer_listed_kj_per_mol": 5}
{"isomer": "CN(c1cnc[nH]1)[C@@H]1CCCc2c(ncc(Br)c2/C=N\\O)C1", "delta_h_relative_to_the_lowest_isomer_listed_kj_per_mol": 0}

## C12H16ClN3O2 (±3 kJ/mol)

{"isomer": "C[C@@H]1[C@@H](Cl)[C@H](C(=O)Oc2cnn[nH]2)C[C@@H]2CC[C@@H]21", "delta_h_relative_to_the_lowest_isomer_listed_kj_per_mol": 0}
{"isomer": "NCc1ccccc1/N=N/[C@]1([C@@H](O)Cl)C[C@H](O)C1", "delta_h_relative_to_the_lowest_isomer_listed_kj_per_mol": 50}